Enthalpies of isomers (calculated, gas phase, 298.15 K)

**C8H12O3S (±0.9 kJ/mol)**

isomer: enthalpy above the lowest of these (kJ/mol)
CSCC(=O)/C=C\COC(C)=O: 3
CSCC(=O)/C=C/COC(C)=O: 0

**C10H21N (±0.9 kJ/mol)**

CC(C)[C@@H]1CCCC[C@@H]1CN: 13
CC(C)[C@@H]1CCCC[C@H]1CN: 0

**C15H18O2 (±3 kJ/mol)**

C=CCCC(=O)O[C@@H](C=C)c1ccc(C)cc1: 17
Cc1ccc(CC(=O)/C=C(\O)C2CCC2)cc1: 0

**C4H7Br2NO (±1.5 kJ/mol)**

Br[C@@H]1CN(Br)CCO1: 191
CN(CBr)C(=O)CBr: 48
CC(=O)N[C@@H](Br)CBr: 0